**Reaction enthalpies from bond strengths, computed (gas phase, 298.15 K, bond dissociation enthalpies in kcal/mol, ±0.5 kcal/mol)**

O=c1ccn(CF)cc1 + hydrogen chloride (Cl) -> O=c1ccn(Cl)cc1 + fluoromethane (CF)
Broken: N-C in O=c1ccn(CF)cc1 79.7, Cl-H in hydrogen chloride (Cl) 103.0
Formed: N-Cl in O=c1ccn(Cl)cc1 42.8, C-H in fluoromethane (CF) 101.0
ΔH = 182.7 - 143.8 = 38.9 kcal/mol